Calculated geometry (gas phase, Å, at the energy minimum)

25
C7H16SSi
H 0.5357 -1.2570 -1.2258
Si 2.3586 -2.3803 0.8617
H -3.1542 1.1567 -1.9001
C 0.9526 -1.1425 0.8883
H 0.7316 2.3322 0.8573
C -1.1532 -0.3372 -0.2589
H -1.7489 -0.4708 0.6481
C 0.3357 1.3166 0.8971
S -1.9190 2.3411 -0.1825
H -0.4234 -2.3664 -0.2624
H -3.4544 2.8976 -1.8803
H 1.8383 -3.7631 0.9137
H -1.9561 2.2799 -2.5915
H 2.0871 0.4592 -0.0067
C -2.6861 2.1326 -1.7978
H 3.2611 -2.1639 2.0124
C 1.4744 0.2991 0.8873
H -1.8175 -0.5013 -1.1086
H 2.1249 0.4704 1.7473
H 0.3959 -1.3024 1.8205
H -0.0672 1.2588 -1.2080
C -0.6135 1.0880 -0.2742
H -0.2269 1.2239 1.8312
H 3.1378 -2.2166 -0.3853
C -0.0135 -1.3547 -0.2827
SMILES: CS[C@@H]1CC[C@@H]([SiH3])CC1

11
C4H4ClFO
Cl 2.2531 0.2429 0.4856
F -1.5230 -0.0547 1.4072
H 1.5101 -1.7088 -0.5735
C -1.0515 1.8341 0.1907
H 0.7601 -1.4836 1.0170
C -0.1815 -0.3675 -0.5821
C 1.0326 -0.9925 0.0878
O -1.1462 2.9846 0.0327
H -0.8354 -1.1749 -0.9238
H 0.1313 0.1958 -1.4610
C -0.9494 0.5245 0.3194
SMILES: O=C=C(F)CCCl

31
C13H15NO2
N 1.0435 1.6248 2.2546
H -2.4721 2.0131 -1.2155
H -0.8606 -0.7103 -3.2360
C 1.6352 -0.1490 1.0108
C -0.5307 0.8731 0.4477
C 0.6356 0.8147 1.2118
H -2.4031 0.0849 -3.5536
H 0.5243 2.3969 2.6274
C -2.6662 -1.4293 -1.2838
C -1.9427 -0.0876 -1.4453
C 3.9021 -0.6240 2.1509
H -1.0009 1.0371 -3.0467
C 2.6635 0.1156 1.9794
H -3.5523 -1.4550 -1.9200
H 2.2102 -1.8511 -0.1812
C 1.4569 -1.0980 -0.0042
H -3.7870 0.9719 -1.7546
H -3.2835 0.9361 -0.0671
C -1.5228 0.0900 -2.9088
O 4.6712 -0.1312 3.1536
C -0.7037 -0.0680 -0.5559
H 2.7544 1.7007 3.5265
H 5.4567 -0.6904 3.1741
H 0.1685 -1.7737 -1.5453
C 0.3040 -1.0414 -0.7614
H -1.2712 1.6353 0.6416
H -2.0263 -2.2652 -1.5623
C -2.9230 1.0279 -1.0922
H -2.9802 -1.5745 -0.2499
O 4.2438 -1.5776 1.4925
C 2.2563 1.2039 2.7130
SMILES: CC(C)(C)c1ccc2c(C(=O)O)c[nH]c2c1

22
C6H12O3S
C 2.6409 -0.8194 2.1934
H -0.4958 -1.6206 -1.1609
H -2.5178 3.0955 -0.9841
H -0.0684 0.4377 1.0801
H 3.3822 -0.1706 2.6367
C 2.4817 -0.8734 0.8756
H -2.4160 0.1188 -0.8425
O -1.0405 1.6432 -1.0252
C -0.7169 -0.1791 0.4565
H -2.3350 1.2380 0.5284
H 2.0370 -1.4414 2.8393
O 0.7078 -2.7361 1.2284
H 0.6397 -0.2690 -1.2441
C -1.9227 2.5145 -1.6947
H -1.3191 3.1902 -2.2930
O 2.0039 -2.6837 -0.8969
C -1.7328 0.7134 -0.2220
H -2.6014 1.9610 -2.3505
S 1.3303 -1.9975 0.1666
C 0.1133 -0.9377 -0.5645
H -1.2287 -0.8862 1.1086
H 3.0582 -0.2975 0.1649
SMILES: C=CS(=O)(=O)CCCOC

20
C7H10O2S
C 2.6456 2.3796 1.5019
C 1.7112 -0.9106 0.6944
H -0.9348 0.9210 -1.3378
O 0.6154 -0.3778 0.1759
C 2.3828 1.2250 1.7202
H 0.8744 -0.8180 -1.8218
C -3.3297 0.2174 -0.7317
H 1.2242 -0.2517 2.6506
H -3.1570 1.2848 -0.5663
S 2.5554 -2.1631 0.0865
H 2.9262 -0.6813 2.4242
H -3.7000 0.0752 -1.7517
H -4.0752 -0.1391 -0.0277
H -1.4138 -0.3939 -2.4319
H -0.1047 -1.9798 -0.9097
C 0.1116 -0.9218 -1.0503
C -1.1309 -0.1556 -1.3989
O -2.1538 -0.5263 -0.5094
H 2.8776 3.3980 1.3130
C 2.0755 -0.1818 1.9704
SMILES: C#CCC(=S)OCCOC

21
C6H11NO2S
O 0.6265 2.7810 -2.0989
C -1.0461 2.4624 -0.1456
H -1.2286 1.8160 0.7079
H -0.6165 -1.4007 2.7109
H 0.2888 0.8196 -3.3659
C 0.1868 -1.6753 2.0225
H 1.0996 -1.7235 2.6287
H -1.8327 2.3699 -0.8884
C 0.3570 -0.5695 1.0266
C 0.2479 0.3159 -1.3195
N -0.1677 -2.9443 1.4002
C 0.0979 -0.7020 -0.2795
H -0.4084 -3.6225 2.1090
H -0.2674 -1.6579 -0.6365
C 0.1825 0.0397 -2.6278
O 1.5135 2.1066 0.1164
H 0.0375 -0.9806 -2.9560
H 0.6275 -3.3180 0.8982
S 0.4944 2.0228 -0.8904
H 0.7434 0.3639 1.4155
H -0.9358 3.4967 0.1724
SMILES: C=C(/C=C/CN)S(C)(=O)=O